Enthalpies of homolysis (computed, gas phase, 298.15 K, from a machine-learned potential, ±2 kJ/mol):

**CC(C)CC(=O)c1cccc(N(C)C)c1**

bond: radicals formed; enthalpy of homolysis (kJ/mol)
C-C: methyl radical ([CH3]) + C[CH]CC(=O)c1cccc(N(C)C)c1; 369
C-C: isopropyl radical (C[CH]C) + [CH2]C(=O)c1cccc(N(C)C)c1; 345
C-C: [CH2]C(C)C + CN(C)c1cccc([C]=O)c1; 353
C-C: CC(C)C[C]=O + CN(C)c1c[c]ccc1; 410
C-N: CC(C)CC(=O)c1c[c]ccc1 + C[N]C; 398
C-N: C[N]c1cccc(C(=O)CC(C)C)c1 + methyl radical ([CH3]); 295
C-H: [CH2]C(C)CC(=O)c1cccc(N(C)C)c1 + hydrogen atom ([H]); 425
C-H: C[C](C)CC(=O)c1cccc(N(C)C)c1 + hydrogen atom ([H]); 404
C-H: CC(C)[CH]C(=O)c1cccc(N(C)C)c1 + hydrogen atom ([H]); 385
C-H: CC(C)CC(=O)c1[c]ccc(N(C)C)c1 + hydrogen atom ([H]); 472
C-H: CC(C)CC(=O)c1c[c]cc(N(C)C)c1 + hydrogen atom ([H]); 470
C-H: CC(C)CC(=O)c1cc[c]c(N(C)C)c1 + hydrogen atom ([H]); 466
C-H: [CH2]N(C)c1cccc(C(=O)CC(C)C)c1 + hydrogen atom ([H]); 377
C-H: CC(C)CC(=O)c1[c]c(N(C)C)ccc1 + hydrogen atom ([H]); 463

**CC(C)CC(=O)c1cccc(O)c1**

C-C: methyl radical ([CH3]) + C[CH]CC(=O)c1cccc(O)c1; 370
C-C: isopropyl radical (C[CH]C) + [CH2]C(=O)c1cccc(O)c1; 346
C-C: [CH2]C(C)C + O=[C]c1cccc(O)c1; 355
C-C: CC(C)C[C]=O + Oc1c[c]ccc1; 411
C-O: CC(C)CC(=O)c1c[c]ccc1 + hydroxyl radical ([OH]); 468
C-H: [CH2]C(C)CC(=O)c1cccc(O)c1 + hydrogen atom ([H]); 426
C-H: C[C](C)CC(=O)c1cccc(O)c1 + hydrogen atom ([H]); 404
C-H: CC(C)[CH]C(=O)c1cccc(O)c1 + hydrogen atom ([H]); 385
C-H: CC(C)CC(=O)c1[c]ccc(O)c1 + hydrogen atom ([H]); 472
C-H: CC(C)CC(=O)c1c[c]cc(O)c1 + hydrogen atom ([H]); 472
C-H: CC(C)CC(=O)c1cc[c]c(O)c1 + hydrogen atom ([H]); 477
O-H: CC(C)CC(=O)c1cccc([O])c1 + hydrogen atom ([H]); 371
C-H: CC(C)CC(=O)c1[c]c(O)ccc1 + hydrogen atom ([H]); 473

**CC(C)CC(=O)c1cccc([N+](=O)[O-])c1**

C-C: methyl radical ([CH3]) + C[CH]CC(=O)c1cccc([N+](=O)[O-])c1; 370
C-C: isopropyl radical (C[CH]C) + [CH2]C(=O)c1cccc([N+](=O)[O-])c1; 346
C-C: [CH2]C(C)C + O=[C]c1cccc([N+](=O)[O-])c1; 360
C-C: CC(C)C[C]=O + O=[N+]([O-])c1c[c]ccc1; 410
C-H: [CH2]C(C)CC(=O)c1cccc([N+](=O)[O-])c1 + hydrogen atom ([H]); 426
C-H: C[C](C)CC(=O)c1cccc([N+](=O)[O-])c1 + hydrogen atom ([H]); 404
C-H: CC(C)[CH]C(=O)c1cccc([N+](=O)[O-])c1 + hydrogen atom ([H]); 384
C-H: CC(C)CC(=O)c1[c]ccc([N+](=O)[O-])c1 + hydrogen atom ([H]); 473
C-H: CC(C)CC(=O)c1c[c]cc([N+](=O)[O-])c1 + hydrogen atom ([H]); 475
C-H: CC(C)CC(=O)c1cc[c]c([N+](=O)[O-])c1 + hydrogen atom ([H]); 484
C-H: CC(C)CC(=O)c1[c]c([N+](=O)[O-])ccc1 + hydrogen atom ([H]); 479
C-N: CC(C)CC(=O)c1c[c]ccc1 + O=[N+][O-]; 305

**CC(C)CC(=O)c1ccccc1**

C-C: methyl radical ([CH3]) + C[CH]CC(=O)c1ccccc1; 370
C-C: isopropyl radical (C[CH]C) + [CH2]C(=O)c1ccccc1; 346
C-C: [CH2]C(C)C + O=[C]c1ccccc1; 353
C-C: CC(C)C[C]=O + phenyl radical ([c]1ccccc1); 408
C-H: [CH2]C(C)CC(=O)c1ccccc1 + hydrogen atom ([H]); 426
C-H: C[C](C)CC(=O)c1ccccc1 + hydrogen atom ([H]); 404
C-H: CC(C)[CH]C(=O)c1ccccc1 + hydrogen atom ([H]); 385
C-H: CC(C)CC(=O)c1[c]cccc1 + hydrogen atom ([H]); 467
C-H: CC(C)CC(=O)c1c[c]ccc1 + hydrogen atom ([H]); 471
C-H: CC(C)CC(=O)c1cc[c]cc1 + hydrogen atom ([H]); 472

**CC(C)c1cccc(C(=O)CBr)c1**

C-C: methyl radical ([CH3]) + C[CH]c1cccc(C(=O)CBr)c1; 322
C-C: isopropyl radical (C[CH]C) + O=C(CBr)c1c[c]ccc1; 425
C-C: CC(C)c1c[c]ccc1 + O=[C]CBr; 408
C-C: CC(C)c1cccc([C]=O)c1 + [CH2]Br; 341
C-Br: [CH2]C(=O)c1cccc(C(C)C)c1 + bromine atom ([Br]); 262
C-H: [CH2]C(C)c1cccc(C(=O)CBr)c1 + hydrogen atom ([H]); 425
C-H: C[C](C)c1cccc(C(=O)CBr)c1 + hydrogen atom ([H]); 364
C-H: CC(C)c1[c]ccc(C(=O)CBr)c1 + hydrogen atom ([H]); 470
C-H: CC(C)c1c[c]cc(C(=O)CBr)c1 + hydrogen atom ([H]); 472
C-H: CC(C)c1cc[c]c(C(=O)CBr)c1 + hydrogen atom ([H]); 470
C-H: CC(C)c1cccc(C(=O)[CH]Br)c1 + hydrogen atom ([H]); 385
C-H: CC(C)c1[c]c(C(=O)CBr)ccc1 + hydrogen atom ([H]); 465

**CC(C)c1cccc(C(=O)CC#N)c1**

C-C: methyl radical ([CH3]) + C[CH]c1cccc(C(=O)CC#N)c1; 322
C-C: isopropyl radical (C[CH]C) + N#CCC(=O)c1c[c]ccc1; 426
C-C: CC(C)c1c[c]ccc1 + N#CC[C]=O; 420
C-C: CC(C)c1cccc([C]=O)c1 + [CH2]C#N; 313
C-C: [CH2]C(=O)c1cccc(C(C)C)c1 + [C]#N; 471
C-H: [CH2]C(C)c1cccc(C(=O)CC#N)c1 + hydrogen atom ([H]); 425
C-H: C[C](C)c1cccc(C(=O)CC#N)c1 + hydrogen atom ([H]); 364
C-H: CC(C)c1[c]ccc(C(=O)CC#N)c1 + hydrogen atom ([H]); 471
C-H: CC(C)c1c[c]cc(C(=O)CC#N)c1 + hydrogen atom ([H]); 472
C-H: CC(C)c1cc[c]c(C(=O)CC#N)c1 + hydrogen atom ([H]); 471
C-H: CC(C)c1cccc(C(=O)[CH]C#N)c1 + hydrogen atom ([H]); 380
C-H: CC(C)c1[c]c(C(=O)CC#N)ccc1 + hydrogen atom ([H]); 467

**CC(C)c1cccc(C(=O)CCl)c1**

C-C: methyl radical ([CH3]) + C[CH]c1cccc(C(=O)CCl)c1; 321
C-C: isopropyl radical (C[CH]C) + O=C(CCl)c1c[c]ccc1; 424
C-C: CC(C)c1c[c]ccc1 + O=[C]CCl; 409
C-C: CC(C)c1cccc([C]=O)c1 + [CH2]Cl; 332
C-Cl: [CH2]C(=O)c1cccc(C(C)C)c1 + chlorine atom ([Cl]); 317
C-H: [CH2]C(C)c1cccc(C(=O)CCl)c1 + hydrogen atom ([H]); 425
C-H: C[C](C)c1cccc(C(=O)CCl)c1 + hydrogen atom ([H]); 364
C-H: CC(C)c1[c]ccc(C(=O)CCl)c1 + hydrogen atom ([H]); 470
C-H: CC(C)c1c[c]cc(C(=O)CCl)c1 + hydrogen atom ([H]); 472
C-H: CC(C)c1cc[c]c(C(=O)CCl)c1 + hydrogen atom ([H]); 470
C-H: CC(C)c1cccc(C(=O)[CH]Cl)c1 + hydrogen atom ([H]); 377
C-H: CC(C)c1[c]c(C(=O)CCl)ccc1 + hydrogen atom ([H]); 465

**CC(C)c1cccc(C(=O)CF)c1**

C-C: methyl radical ([CH3]) + C[CH]c1cccc(C(=O)CF)c1; 321
C-C: isopropyl radical (C[CH]C) + O=C(CF)c1c[c]ccc1; 424
C-C: CC(C)c1c[c]ccc1 + O=[C]CF; 409
C-C: CC(C)c1cccc([C]=O)c1 + [CH2]F; 341
C-F: [CH2]C(=O)c1cccc(C(C)C)c1 + fluorine atom ([F]); 430
C-H: [CH2]C(C)c1cccc(C(=O)CF)c1 + hydrogen atom ([H]); 426
C-H: C[C](C)c1cccc(C(=O)CF)c1 + hydrogen atom ([H]); 364
C-H: CC(C)c1[c]ccc(C(=O)CF)c1 + hydrogen atom ([H]); 469
C-H: CC(C)c1c[c]cc(C(=O)CF)c1 + hydrogen atom ([H]); 471
C-H: CC(C)c1cc[c]c(C(=O)CF)c1 + hydrogen atom ([H]); 468
C-H: CC(C)c1cccc(C(=O)[CH]F)c1 + hydrogen atom ([H]); 380
C-H: CC(C)c1[c]c(C(=O)CF)ccc1 + hydrogen atom ([H]); 464